# Calculated geometry (isolated molecules, Å, at the energy minimum)

17
C5H9ClOSi
H 3.285 2.466 -0.127
H 2.291 1.612 1.884
Si 2.112 1.764 0.427
H -1.541 -1.212 1.800
O 0.049 -0.452 0.819
H 0.825 -1.684 -0.651
C -2.005 0.313 -0.962
H -2.781 0.589 -1.659
C 1.953 0.124 -0.422
Cl -3.512 -1.797 -0.278
H -1.123 0.930 -0.878
H -0.858 -2.296 0.586
C 0.963 -0.729 -0.152
C -2.116 -0.769 -0.203
H 0.910 2.590 0.190
H 2.661 -0.195 -1.175
C -1.112 -1.254 0.800

Structure: C=C(Cl)CO/C=C\[SiH3]

20
C5H10N2O3
H 0.835 -1.541 -1.954
H 1.469 0.760 -0.440
C -0.237 -0.521 -0.415
H 1.778 0.820 2.091
C 1.046 0.008 0.226
N -1.256 -1.410 -2.445
C -0.027 -0.868 -1.875
H 1.765 -0.810 0.302
H -1.172 -1.493 -3.448
H 0.273 -0.046 2.264
C 0.088 1.929 1.528
H 0.222 0.052 -2.403
H -1.067 0.174 -0.291
C 0.825 0.620 1.599
O -1.397 -1.655 1.161
H -1.426 -2.342 -2.090
O -0.290 2.352 2.749
H -0.735 3.198 2.619
O -0.135 2.556 0.525
N -0.559 -1.783 0.299

Structure: NC[C@H](CCC(=O)O)N=O

19
C5H11NOS
H -1.954 -1.735 1.092
H -0.917 -2.153 2.482
O -1.357 0.695 2.397
C -0.609 0.390 -0.115
H -2.311 1.633 0.214
S -0.343 -0.044 1.607
H 2.022 -0.984 -1.217
H 2.626 1.835 -0.761
C 0.408 0.364 -0.982
H -2.049 1.158 -1.480
C -2.002 0.825 -0.445
C -0.936 -1.740 1.476
H 1.964 -0.218 0.366
H -2.715 0.012 -0.308
N 2.722 0.964 -1.267
C 1.821 -0.041 -0.704
H 0.216 0.668 -2.007
H -0.271 -2.299 0.821
H 3.684 0.670 -1.167

Structure: C/C(=C/CN)[S@](C)=O

19
C5H11NOS
N -0.238 0.432 -3.227
H 0.964 -0.999 -1.110
O 0.936 -2.500 0.619
C 0.333 -0.145 -0.878
H 1.063 -1.604 3.366
H -1.716 1.427 0.088
H -1.113 -0.065 -3.117
H 0.172 -0.082 3.110
C -0.291 -0.164 0.300
C 0.816 -0.827 2.647
C 0.218 0.921 -1.926
H 1.193 1.388 -2.073
H 1.720 -0.376 2.243
C -1.234 0.850 0.873
H -0.457 1.713 -1.606
S -0.057 -1.636 1.296
H -0.716 1.546 1.533
H 0.423 -0.240 -3.596
H -2.016 0.360 1.457

Structure: C/C(=C\CN)[S@](C)=O

50
C18H32
C 2.218 -0.747 1.361
C -3.105 0.856 -1.415
C 0.106 -1.947 0.656
H 0.078 -0.612 3.087
H 2.904 -3.220 -0.969
C -1.872 -1.316 -0.969
C -3.007 2.375 -1.506
C 0.893 -2.606 -0.478
C -0.600 2.166 -2.195
H 2.472 -3.443 0.719
H 2.294 -1.400 2.243
H -1.447 0.620 -0.111
H 2.938 -0.760 -0.659
C 2.839 0.600 1.717
H 4.025 -1.524 0.490
H 0.502 2.101 1.753
H -2.258 2.491 -3.517
H -1.714 -2.991 0.337
H 3.900 0.468 1.941
H -1.035 0.262 -3.097
H 0.446 -3.576 -0.712
H 0.653 0.087 0.182
C -1.947 2.804 -2.515
H -3.843 0.569 -0.662
C 2.972 -1.416 0.219
H 2.568 2.241 3.097
H 0.247 0.197 -1.903
H -1.946 -1.482 1.173
H -3.457 0.453 -2.371
H 0.809 -1.997 -1.382
H 0.144 2.450 -2.942
H -1.351 -1.784 -1.808
C 0.723 -0.592 1.040
H 2.781 1.253 0.838
H -0.242 2.544 -1.231
H -2.744 2.774 -0.521
H -3.976 2.802 -1.770
H 0.117 1.843 3.446
C 0.637 1.409 2.591
C 2.367 -2.766 -0.135
H -2.923 -1.593 -1.088
C -0.724 0.648 -2.120
C -1.758 0.215 -1.081
C -1.400 -1.944 0.347
H -1.045 0.203 2.016
H -1.860 3.891 -2.535
C 2.125 1.267 2.885
C 0.015 0.065 2.226
H 0.227 -2.589 1.541
H 2.257 0.654 3.782

Structure: C1CCC(CC[C@H]2CCC[C@H]3CCCC[C@@H]32)CC1

50
C18H32
H -0.346 -2.069 0.888
C -0.833 4.066 -0.766
C 2.125 -2.621 -0.394
C 1.126 2.422 2.148
H 0.622 -3.869 -2.353
H 3.000 -3.975 1.038
H -0.096 4.831 -1.022
C 0.088 1.363 2.500
C 0.496 3.518 1.298
H -0.747 3.116 -2.691
C 0.763 -2.225 -0.974
C -1.848 1.325 -0.873
H 1.556 2.846 3.057
H -1.350 0.086 1.573
C -2.513 2.441 -1.670
H 1.331 -0.338 1.129
H -1.584 4.552 -0.133
C -0.120 -1.458 0.010
H -1.999 4.341 -2.565
C 0.475 -0.133 0.482
C -0.160 2.959 0.041
H -2.970 2.037 -2.574
C -0.071 -4.571 -0.450
H -0.701 1.829 3.098
C -1.166 1.854 0.387
H -0.722 -4.234 0.361
H 0.626 2.520 -0.588
H 1.452 -3.322 1.534
H -2.584 0.564 -0.601
H 0.534 0.577 3.114
H 2.748 -3.003 -1.209
C -1.508 3.531 -2.023
H -0.934 -3.202 -1.887
H 0.877 0.404 -0.382
H -0.268 4.036 1.890
C 1.296 -4.936 0.119
H -0.547 -5.451 -0.886
H -1.944 2.324 1.006
C -0.535 0.743 1.247
H 0.943 -1.555 -1.822
H -3.320 2.878 -1.073
H 2.640 -1.746 0.004
H 1.950 1.961 1.595
C 0.053 -3.474 -1.506
H -1.079 -1.268 -0.477
C 2.007 -3.706 0.673
H 1.194 -5.699 0.892
H 1.241 4.268 1.021
H -1.104 0.832 -1.508
H 1.908 -5.370 -0.678

Structure: C1CCC(CC[C@H]2CCC[C@@H]3CCCC[C@H]32)CC1